# Computed electron affinities of radicals (gas phase, 298.15 K, ±0.5 kcal/mol)

radical	anion	electron affinity (kcal/mol)
[C]#CCC(=O)OCNC(C)=O	[C-]#CCC(=O)OCNC(C)=O	75.4
C#C[CH]C(=O)OCNC(C)=O	C#C[CH-]C(=O)OCNC(C)=O	55.7
C#CCC(=O)OC[N]C(C)=O	C#CCC(=O)OC[N-]C(C)=O	73.1
C#CCC(=O)OCNC([CH2])=O	C#CCC(=O)OCNC([CH2-])=O	45.1